Bond lengths and angles, calculated (isolated molecules, atoms numbered as in the SMILES, hydrogens last)

C[P@@](COC(F)(F)F)[C@@H]1COC[C@H]1C(=O)N1CCC[C@@H](O)CC1:

| bond | length (Å) |
| --- | --- |
| C1-P2 | 1.834 |
| P2-C3 | 1.842 |
| C3-O4 | 1.448 |
| O4-C5 | 1.336 |
| C5-F6 | 1.335 |
| C5-F7 | 1.338 |
| C5-F8 | 1.327 |
| P2-C9 | 1.843 |
| C9-C10 | 1.547 |
| C10-O11 | 1.422 |
| O11-C12 | 1.413 |
| C12-C13 | 1.532 |
| C13-C14 | 1.524 |
| C14=O15 | 1.226 |
| C14-N16 | 1.361 |
| N16-C17 | 1.453 |
| C17-C18 | 1.532 |
| C18-C19 | 1.531 |
| C19-C20 | 1.524 |
| C20-O21 | 1.425 |
| C20-C22 | 1.525 |
| C22-C23 | 1.526 |
| C13-C9 | 1.536 |
| C23-N16 | 1.454 |

| angle | value (degrees) |
| --- | --- |
| C1-P2-C3 | 100.4 |
| C1-P2-C9 | 102.8 |
| C3-P2-C9 | 101.4 |
| P2-C3-O4 | 112.0 |
| C3-O4-C5 | 115.3 |
| O4-C5-F6 | 113.1 |
| O4-C5-F7 | 112.7 |
| O4-C5-F8 | 108.1 |
| F6-C5-F7 | 106.7 |
| F6-C5-F8 | 108.1 |
| F7-C5-F8 | 108.0 |
| P2-C9-C10 | 111.5 |
| P2-C9-C13 | 119.2 |
| C10-C9-C13 | 103.7 |

C[P@@](COC(F)(F)F)[C@H]1COC[C@@H]1C(=O)N1CCC[C@H](O)CC1:

| bond | length (Å) |
| --- | --- |
| C1-P2 | 1.835 |
| P2-C3 | 1.841 |
| C3-O4 | 1.440 |
| O4-C5 | 1.335 |
| C5-F6 | 1.318 |
| C5-F7 | 1.343 |
| C5-F8 | 1.341 |
| P2-C9 | 1.843 |
| C9-C10 | 1.547 |
| C10-O11 | 1.420 |
| O11-C12 | 1.410 |
| C12-C13 | 1.535 |
| C13-C14 | 1.521 |
| C14=O15 | 1.224 |
| C14-N16 | 1.360 |
| N16-C17 | 1.456 |
| C17-C18 | 1.525 |
| C18-C19 | 1.528 |
| C19-C20 | 1.525 |
| C20-O21 | 1.424 |
| C20-C22 | 1.525 |
| C22-C23 | 1.529 |
| C13-C9 | 1.539 |
| C23-N16 | 1.460 |

| angle | value (degrees) |
| --- | --- |
| C1-P2-C3 | 99.1 |
| C1-P2-C9 | 100.5 |
| C3-P2-C9 | 100.1 |
| P2-C3-O4 | 111.5 |
| C3-O4-C5 | 115.2 |
| O4-C5-F6 | 108.7 |
| O4-C5-F7 | 112.9 |
| O4-C5-F8 | 112.6 |
| F6-C5-F7 | 108.2 |
| F6-C5-F8 | 108.3 |
| F7-C5-F8 | 106.0 |
| P2-C9-C10 | 111.1 |
| P2-C9-C13 | 112.1 |
| C10-C9-C13 | 103.5 |

O=[N+]([O-])c1ccc(-c2ccc(B(O)O)s2)cc1:

| bond | length (Å) |
| --- | --- |
| O1=N2 | 1.223 |
| N2-O3 | 1.222 |
| N2-C4 | 1.466 |
| C4:C5 | 1.386 |
| C5:C6 | 1.386 |
| C6:C7 | 1.400 |
| C7-C8 | 1.465 |
| C8:C9 | 1.377 |
| C9:C10 | 1.412 |
| C10:C11 | 1.378 |
| C11-B12 | 1.553 |
| B12-O13 | 1.365 |
| B12-O14 | 1.358 |
| C11:S15 | 1.717 |
| C7:C16 | 1.400 |
| C16:C17 | 1.385 |
| C17:C4 | 1.387 |
| S15:C8 | 1.718 |

| angle | value (degrees) |
| --- | --- |
| O1-N2-O3 | 124.8 |
| O1-N2-C4 | 117.6 |
| O3-N2-C4 | 117.6 |
| N2-C4-C5 | 119.0 |
| N2-C4-C17 | 118.9 |
| C5-C4-C17 | 122.1 |
| C4-C5-C6 | 118.6 |
| C5-C6-C7 | 120.9 |
| C6-C7-C8 | 121.1 |
| C6-C7-C16 | 118.8 |
| C8-C7-C16 | 120.1 |
| C7-C8-C9 | 127.7 |
| C7-C8-S15 | 121.7 |
| C9-C8-S15 | 110.6 |

CP(C)CC=C=Cc1ccc(C#N)cc1:

| bond | length (Å) |
| --- | --- |
| C1-P2 | 1.836 |
| P2-C3 | 1.835 |
| P2-C4 | 1.855 |
| C4-C5 | 1.501 |
| C5=C6 | 1.307 |
| C6=C7 | 1.314 |
| C7-C8 | 1.469 |
| C8:C9 | 1.397 |
| C9:C10 | 1.387 |
| C10:C11 | 1.394 |
| C11-C12 | 1.433 |
| C12#N13 | 1.158 |
| C11:C14 | 1.399 |
| C14:C15 | 1.383 |
| C15:C8 | 1.400 |

| angle | value (degrees) |
| --- | --- |
| C1-P2-C3 | 99.4 |
| C1-P2-C4 | 98.2 |
| C3-P2-C4 | 98.6 |
| P2-C4-C5 | 110.7 |
| C4-C5-C6 | 124.2 |
| C5-C6-C7 | 179.4 |
| C6-C7-C8 | 124.6 |
| C7-C8-C9 | 119.3 |
| C7-C8-C15 | 121.8 |
| C9-C8-C15 | 118.9 |
| C8-C9-C10 | 120.9 |
| C9-C10-C11 | 119.6 |
| C10-C11-C12 | 120.0 |
| C10-C11-C14 | 120.0 |

C[Si](C)(C)[C@@]1(OCOC(=O)c2ccccc2)CCON1:

| bond | length (Å) |
| --- | --- |
| C1-Si2 | 1.861 |
| Si2-C3 | 1.861 |
| Si2-C4 | 1.872 |
| Si2-C5 | 1.909 |
| C5-O6 | 1.429 |
| O6-C7 | 1.401 |
| C7-O8 | 1.416 |
| O8-C9 | 1.349 |
| C9=O10 | 1.206 |
| C9-C11 | 1.485 |
| C11:C12 | 1.394 |
| C12:C13 | 1.390 |
| C13:C14 | 1.391 |
| C14:C15 | 1.392 |
| C15:C16 | 1.388 |
| C5-C17 | 1.550 |
| C17-C18 | 1.523 |
| C18-O19 | 1.428 |
| O19-N20 | 1.438 |
| N20-C5 | 1.463 |
| C16:C11 | 1.394 |

| angle | value (degrees) |
| --- | --- |
| C1-Si2-C3 | 111.5 |
| C1-Si2-C4 | 110.4 |
| C1-Si2-C5 | 108.9 |
| C3-Si2-C4 | 110.9 |
| C3-Si2-C5 | 107.3 |
| C4-Si2-C5 | 107.7 |
| Si2-C5-O6 | 103.0 |
| Si2-C5-C17 | 114.7 |
| Si2-C5-N20 | 112.0 |
| O6-C5-C17 | 111.7 |
| O6-C5-N20 | 110.5 |
| C17-C5-N20 | 105.1 |
| C5-O6-C7 | 116.0 |
| O6-C7-O8 | 106.8 |